Computed conformers of NC[C@H]1C[C@H]2CCCN[C@H]2[C@H]1C(=O)O (gas phase, atoms numbered as in the SMILES, hydrogens last, machine-learned potential, ±0.4 kJ/mol)

conformer: shape | energy above the lowest (kJ/mol)
1: H15-N1-C2-C3 64°; N1-C2-C3-C4 151°; C10-C11-C12-O13 -169°; C11-C12-O14-H32 7°; C4 on C5 axial; C11 on C10 equatorial; hydrogen bond N1-H···O13 2.12 Å; hydrogen bond O14-H···N9 1.73 Å | 0.00
2: H15-N1-C2-C3 65°; N1-C2-C3-C4 58°; C10-C11-C12-O13 -165°; C11-C12-O14-H32 3°; C4 on C5 axial; C11 on C10 equatorial; hydrogen bond O14-H···N9 1.75 Å | 0.11
3: H15-N1-C2-C3 -54°; N1-C2-C3-C4 62°; C10-C11-C12-O13 -166°; C11-C12-O14-H32 4°; C4 on C5 axial; C11 on C10 equatorial; hydrogen bond O14-H···N9 1.76 Å | 2.97
4: H15-N1-C2-C3 -68°; N1-C2-C3-C4 -62°; C10-C11-C12-O13 -171°; C11-C12-O14-H32 7°; C4 on C5 axial; C11 on C10 equatorial; hydrogen bond O14-H···N9 1.74 Å | 3.43
5: H15-N1-C2-C3 69°; N1-C2-C3-C4 -176°; C10-C11-C12-O13 175°; C11-C12-O14-H32 -9°; hydrogen bond O14-H···N9 1.69 Å | 9.18